**Calculated conformers (isolated molecules, atoms numbered as in the SMILES, hydrogens last, machine-learned potential, ±0.004 eV)**

NC[C@]12CC[C@]1([N+](=O)[O-])S[C@@H](N)[C@H]2B(O)O:

conformer	shape	ΔE (eV)
1	H17-N1-C2-C3 57°; N1-C2-C3-C4 -74°; C5-C6-N7-O8 -55°; S10-C11-N12-H26 52°; C11-C13-B14-O15 -30°; hydrogen bond N12-H···O9 2.25 Å; hydrogen bond O15-H···N12 1.96 Å	0.000
2	H17-N1-C2-C3 -157°; N1-C2-C3-C4 44°; C5-C6-N7-O8 123°; S10-C11-N12-H26 -66°; C11-C13-B14-O15 -29°; hydrogen bond N12-H···O8 2.24 Å; hydrogen bond O15-H···N12 1.96 Å	0.076
3	H17-N1-C2-C3 177°; N1-C2-C3-C4 -68°; C5-C6-N7-O8 -56°; S10-C11-N12-H26 73°; C11-C13-B14-O15 161°	0.436

NC[C@]12CC[C@]1([N+](=O)[O-])S[C@@H](N)[C@@H]2B(O)O:

conformer	shape	ΔE (eV)
1	H17-N1-C2-C3 -166°; N1-C2-C3-C4 -83°; C5-C6-N7-O8 -60°; S10-C11-N12-H26 -60°; C11-C13-B14-O15 154°	0.000
2	H17-N1-C2-C3 65°; N1-C2-C3-C4 50°; C5-C6-N7-O8 -77°; S10-C11-N12-H26 -59°; C11-C13-B14-O15 -6°	0.204

NC[C@]12CC[C@@]1([N+](=O)[O-])S[C@H](N)[C@@H]2B(O)O:

conformer	shape	ΔE (eV)
1	H17-N1-C2-C3 -84°; N1-C2-C3-C4 -172°; C5-C6-N7-O8 22°; S10-C11-N12-H26 -56°; C11-C13-B14-O15 3°; hydrogen bond N1-H···O9 2.17 Å; hydrogen bond N12-H···O9 2.15 Å; hydrogen bond O15-H···N12 1.91 Å	0.000
2	H17-N1-C2-C3 -73°; N1-C2-C3-C4 -72°; C5-C6-N7-O8 10°; S10-C11-N12-H26 166°; C11-C13-B14-O15 -61°; hydrogen bond O15-H···O9 1.89 Å	0.265
3	H17-N1-C2-C3 -166°; N1-C2-C3-C4 -77°; C5-C6-N7-O8 20°; S10-C11-N12-H26 -61°; C11-C13-B14-O15 94°; hydrogen bond N12-H···O9 2.28 Å	0.429